**Proton affinities, computed (isolated molecules, 298.15 K, from a machine-learned potential, ±2 kJ/mol)**

**CCC(O)CS(C)(=O)=O**

ion formed: atom; proton affinity (kJ/mol)
CCC(O)CS(C)(=O)=[OH+]: O; 852

**CCCC(O)CC(=O)OC**

CCCC(O)CC(=[OH+])OC: O; 882

**CCCC(O)CC(C)=O**

CCCC(O)CC(C)=[OH+]: O; 878